## Isomers (computed, gas phase, 298.15 K, ±0.3 kcal/mol)

### C7H11F4NO3S

isomer	relative enthalpy (kcal/mol)
CS(=O)(=O)[C@@H]1C[C@H](O)NC[C@@]1(F)C(F)(F)F	1.7
CS(=O)(=O)[C@@H]1C[C@H](O)NC[C@]1(F)C(F)(F)F	2.9
CS(=O)(=O)[C@@H]1C[C@@H](O)NC[C@@]1(F)C(F)(F)F	0.0
CS(=O)(=O)[C@@H]1C[C@@H](O)NC[C@]1(F)C(F)(F)F	1.6

### C8H11N5O3

isomer	relative enthalpy (kcal/mol)
COC(=O)[C@@]1(/N=C\c2nnn[nH]2)CCCO1	3.1
COC(=O)[C@@]1(/N=C/c2nnn[nH]2)CCCO1	0.0

### C13H15F4NO

isomer	relative enthalpy (kcal/mol)
C[C@@](CO)(c1ccccn1)[C@@H]1[C@@H](F)C[C@@H]1C(F)(F)F	1.9
C[C@@](CO)(c1ccccn1)[C@H]1[C@@H](F)C[C@@H]1C(F)(F)F	0.0
C[C@@](CO)(c1ccccn1)[C@@H]1[C@H](F)C[C@@H]1C(F)(F)F	4.4
C[C@@](CO)(c1ccccn1)[C@@H]1[C@H](C(F)(F)F)C[C@@H]1F	4.4

### C7H10O3

isomer	relative enthalpy (kcal/mol)
C=CO[C@@H](/C=C/C)C(=O)O	0.0
C=CO[C@@H](/C=C\C)C(=O)O	0.9

### C19H21NO2

isomer	relative enthalpy (kcal/mol)
O=C(Nc1ccccc1Cc1ccoc1)[C@@H]1CC[C@H]2C[C@H]2C1	0.2
O=C(Nc1ccccc1Cc1ccoc1)[C@@H]1CC[C@@H]2C[C@@H]2C1	0.0

### C11H21N5OS

isomer	relative enthalpy (kcal/mol)
C[C@@H]1N[C@@H](NN)[C@H]1[C@@H](O)CC(C)(C)c1cnsn1	2.2
C[C@@H]1N[C@H](NN)[C@@H]1[C@@H](O)CC(C)(C)c1cnsn1	0.0
C[C@@H]1N[C@@H](NN)[C@@H]1[C@H](O)CC(C)(C)c1cnsn1	1.4
C[C@@H]1N[C@@H](NN)[C@@H]1[C@@H](O)CC(C)(C)c1cnsn1	0.5

### C8H12N4O2S2

isomer	relative enthalpy (kcal/mol)
C1C[C@@]2(Oc3nnon3)SCSC[C@@H]2CN1	0.0
C1C[C@@]2(Oc3nnon3)SCSC[C@H]2CN1	1.1

### C13H26ClNO3Si

isomer	relative enthalpy (kcal/mol)
CO[C@@H]1C[C@H]([C@@H](O)Cl)[C@@H]([Si](C)(C)CC(N)=O)[C@@H](C)C1	0.0
CO[C@@H]1C[C@@H]([C@H](O)Cl)[C@H]([Si](C)(C)CC(N)=O)[C@H](C)C1	5.1
CO[C@@H]1C[C@@H]([C@@H](O)Cl)[C@@H]([Si](C)(C)CC(N)=O)[C@@H](C)C1	5.2
CO[C@@H]1C[C@@H]([C@@H](O)Cl)[C@H]([Si](C)(C)CC(N)=O)[C@@H](C)C1	5.5